Conformers of COCN1CCC[C@@H]1SC[C@@](O)(C(=O)OP(C)C)c1cccnn1, calculated (isolated molecules, atoms numbered as in the SMILES, hydrogens last, machine-learned potential, ±0.4 kJ/mol):

conformer: shape | ΔE (kJ/mol)
1: C1-O2-C3-N4 -178°; O2-C3-N4-C5 -64°; C7-C8-S9-C10 -60°; C8-S9-C10-C11 -146°; S9-C10-C11-O12 -54°; hydrogen bond O12-H···O14 2.03 Å | 0.0
2: C1-O2-C3-N4 -175°; O2-C3-N4-C5 -62°; C7-C8-S9-C10 -62°; C8-S9-C10-C11 -146°; S9-C10-C11-O12 -59°; hydrogen bond O12-H···N24 1.92 Å | 1.5
3: C1-O2-C3-N4 -177°; O2-C3-N4-C5 73°; C7-C8-S9-C10 175°; C8-S9-C10-C11 78°; S9-C10-C11-O12 -79°; hydrogen bond O12-H···N4 1.80 Å | 2.3
4: C1-O2-C3-N4 -174°; O2-C3-N4-C5 -67°; C7-C8-S9-C10 154°; C8-S9-C10-C11 -90°; S9-C10-C11-O12 -47° | 3.1
5: C1-O2-C3-N4 172°; O2-C3-N4-C5 59°; C7-C8-S9-C10 168°; C8-S9-C10-C11 -90°; S9-C10-C11-O12 62°; hydrogen bond O12-H···O14 1.96 Å | 13.7